Bond dissociation enthalpy by substituent (calculated, gas phase, 298.15 K, ±0.5 kcal/mol)

{"substituent": "methyl", "molecule": "CC#CCSSCC", "product": "CC#C[CH]SSCC + [H]", "bond_dissociation_enthalpy_kcal_per_mol": 84.8}
{"substituent": "silyl", "molecule": "CC#CCSSC[SiH3]", "product": "CC#C[CH]SSC[SiH3] + [H]", "bond_dissociation_enthalpy_kcal_per_mol": 85.0}
{"substituent": "4-nitrophenyl", "molecule": "CC#CCSSCc1ccc([N+](=O)[O-])cc1", "product": "CC#C[CH]SSCc1ccc([N+](=O)[O-])cc1 + [H]", "bond_dissociation_enthalpy_kcal_per_mol": 83.5}
{"substituent": "benzyl", "molecule": "CC#CCSSCCc1ccccc1", "product": "CC#C[CH]SSCCc1ccccc1 + [H]", "bond_dissociation_enthalpy_kcal_per_mol": 85.5}
{"substituent": "methylsulfonyl", "molecule": "CC#CCSSCS(C)(=O)=O", "product": "CC#C[CH]SSCS(C)(=O)=O + [H]", "bond_dissociation_enthalpy_kcal_per_mol": 86.3}

{"substituent": "4-chlorophenyl", "molecule": "Nc1ccc(C2C=C2c2ccc(Cl)cc2)cc1", "product": "Nc1ccc(C2[C]=C2c2ccc(Cl)cc2)cc1 + [H]", "bond_dissociation_enthalpy_kcal_per_mol": 105.0}
{"substituent": "methoxy", "molecule": "COC1=CC1c1ccc(N)cc1", "product": "COC1=[C]C1c1ccc(N)cc1 + [H]", "bond_dissociation_enthalpy_kcal_per_mol": 108.6}
{"substituent": "H", "molecule": "Nc1ccc(C2C=C2)cc1", "product": "Nc1ccc(C2[C]=C2)cc1 + [H]", "bond_dissociation_enthalpy_kcal_per_mol": 102.2}
{"substituent": "carbamoyl", "molecule": "NC(=O)C1=CC1c1ccc(N)cc1", "product": "NC(=O)C1=[C]C1c1ccc(N)cc1 + [H]", "bond_dissociation_enthalpy_kcal_per_mol": 105.4}
{"substituent": "trimethylsilyl", "molecule": "C[Si](C)(C)C1=CC1c1ccc(N)cc1", "product": "C[Si](C)(C)C1=[C]C1c1ccc(N)cc1 + [H]", "bond_dissociation_enthalpy_kcal_per_mol": 101.7}

{"substituent": "nitro", "molecule": "N#CCc1ccc([N+](=O)[O-])cc1", "product": "N#CCc1[c]cc([N+](=O)[O-])cc1 + [H]", "bond_dissociation_enthalpy_kcal_per_mol": 113.9}
{"substituent": "4-fluorophenyl", "molecule": "N#CCc1ccc(-c2ccc(F)cc2)cc1", "product": "N#CCc1[c]cc(-c2ccc(F)cc2)cc1 + [H]", "bond_dissociation_enthalpy_kcal_per_mol": 112.1}
{"substituent": "4-nitrophenyl", "molecule": "N#CCc1ccc(-c2ccc([N+](=O)[O-])cc2)cc1", "product": "N#CCc1[c]cc(-c2ccc([N+](=O)[O-])cc2)cc1 + [H]", "bond_dissociation_enthalpy_kcal_per_mol": 112.9}
{"substituent": "phenoxy", "molecule": "N#CCc1ccc(Oc2ccccc2)cc1", "product": "N#CCc1[c]cc(Oc2ccccc2)cc1 + [H]", "bond_dissociation_enthalpy_kcal_per_mol": 113.4}
{"substituent": "cyano", "molecule": "N#CCc1ccc(C#N)cc1", "product": "N#CCc1[c]cc(C#N)cc1 + [H]", "bond_dissociation_enthalpy_kcal_per_mol": 113.8}